Bond lengths and angles (calculated, isolated molecules, atoms numbered as in the SMILES, hydrogens last)

**C=C[C@@H](OC(=O)CC(C)=O)S(C)(=O)=O**

bond     length (Å)
C1=C2    1.331
C2-C3    1.489
C3-O4    1.413
O4-C5    1.365
C5=O6    1.196
C5-C7    1.503
C7-C8    1.533
C8-C9    1.499
C8=O10   1.209
C3-S11   1.816
S11-C12  1.762
S11=O13  1.436
S11=O14  1.433

angle       value (degrees)
C1-C2-C3    124.0
C2-C3-O4    111.9
C2-C3-S11   111.8
O4-C3-S11   106.0
C3-O4-C5    116.2
O4-C5-O6    124.2
O4-C5-C7    109.3
O6-C5-C7    126.5
C5-C7-C8    107.9
C7-C8-C9    116.2
C7-C8-O10   120.2
C9-C8-O10   123.6
C3-S11-C12  103.9
C3-S11-O13  106.5

**C=C[C@@H](OC(=O)CC(C)=O)[S@@](C)=O**

bond     length (Å)
C1=C2    1.332
C2-C3    1.484
C3-O4    1.417
O4-C5    1.363
C5=O6    1.199
C5-C7    1.500
C7-C8    1.534
C8-C9    1.499
C8=O10   1.208
C3-S11   1.857
S11-C12  1.794
S11=O13  1.481

angle       value (degrees)
C1-C2-C3    122.8
C2-C3-O4    109.9
C2-C3-S11   110.8
O4-C3-S11   103.7
C3-O4-C5    116.0
O4-C5-O6    123.9
O4-C5-C7    110.2
O6-C5-C7    125.9
C5-C7-C8    112.9
C7-C8-C9    117.3
C7-C8-O10   119.2
C9-C8-O10   123.4
C3-S11-C12  95.1
C3-S11-O13  105.8

**C=C[C@@H](OC(=O)CC(C)=O)[N+](=O)[O-]**

bond     length (Å)
C1=C2    1.329
C2-C3    1.494
C3-O4    1.388
O4-C5    1.366
C5=O6    1.196
C5-C7    1.504
C7-C8    1.525
C8-C9    1.502
C8=O10   1.209
C3-N11   1.533
N11=O12  1.217
N11-O13  1.214

angle       value (degrees)
C1-C2-C3    123.3
C2-C3-O4    110.6
C2-C3-N11   107.7
O4-C3-N11   109.5
C3-O4-C5    115.6
O4-C5-O6    123.1
O4-C5-C7    110.2
O6-C5-C7    126.7
C5-C7-C8    112.8
C7-C8-C9    116.3
C7-C8-O10   120.4
C9-C8-O10   123.2
C3-N11-O12  114.5
C3-N11-O13  118.8